**Bonds broken and formed (calculated, gas phase, 298.15 K, bond dissociation enthalpies in kJ/mol, ±2 kJ/mol)**

Oc1cocc1Cc1ccccc1 + N (ammonia) → Nc1ccccc1 (aniline) + Cc1cocc1O: ΔH 22.6 kJ/mol
  broken: C-C in Oc1cocc1Cc1ccccc1 388.8, N-H in N (ammonia) 448.6
  formed: C-N in Nc1ccccc1 (aniline) 434.9, C-H in Cc1cocc1O 379.9